Tautomeric equilibria (computed, gas phase, 298.15 K, from a machine-learned potential, ±2 kJ/mol)

tautomer A	tautomer B	ΔH (A to B) (kJ/mol)	ΔG (A to B) (kJ/mol)
COC(=O)c1cc(C=O)[nH]n1	COC(=O)c1cc(C=O)n[nH]1	-8.0	-8.0
COC(=O)C1=CC(C=O)N=N1	COC(=O)c1cc(C=O)n[nH]1	-151.4	-149.0
COC(=O)C1=CC(=CO)N=N1	COC(=O)c1cc(C=O)n[nH]1	-108.7	-109.4
COC(=O)C1C=C(C=O)N=N1	COC(=O)c1cc(C=O)n[nH]1	-149.3	-147.0
C=C(O)Oc1ncc(C)cn1	CC(=O)Oc1ncc(C)cn1	-89.7	-94.8